**Conformers, computed (gas phase, atoms numbered as in the SMILES, hydrogens last, ±0.4 kJ/mol)**

O=C(OC#Cn1nnc(F)n1)c1ccc2cncnc2c1

conformer	shape	energy above the lowest (kJ/mol)
1	O1-C2-O3-C4 -1°; O1-C2-C12-C13 1°	0.0
2	O1-C2-O3-C4 0°; O1-C2-C12-C13 179°	2.0
3	O1-C2-O3-C4 0°; O1-C2-C12-C13 -179°	5.7
4	O1-C2-O3-C4 -151°; O1-C2-C12-C13 33°	25.0
5	O1-C2-O3-C4 -151°; O1-C2-C12-C13 32°	25.1

C#CC[C@@H]1CN1

conformer	shape	energy above the lowest (kJ/mol)
1	C2-C3-C4-C5 33°	0.0
2	C2-C3-C4-C5 -89°	1.0
3	C2-C3-C4-C5 155°	2.7
4	C2-C3-C4-C5 -91°	5.7
5	C2-C3-C4-C5 24°	5.8

NCc1cnnnc1CC[C@@H](F)c1cc(S)cnc1Cl

conformer	shape	energy above the lowest (kJ/mol)
1	H21-N1-C2-C3 -56°; N1-C2-C3-C4 117°; N7-C8-C9-C10 -62°; C8-C9-C10-C11 -70°; C9-C10-C11-F12 65°	0.0
2	H21-N1-C2-C3 -167°; N1-C2-C3-C4 7°; N7-C8-C9-C10 27°; C8-C9-C10-C11 65°; C9-C10-C11-F12 55°	5.3
3	H21-N1-C2-C3 67°; N1-C2-C3-C4 -110°; N7-C8-C9-C10 6°; C8-C9-C10-C11 -180°; C9-C10-C11-F12 65°	5.5
4	H21-N1-C2-C3 -67°; N1-C2-C3-C4 90°; N7-C8-C9-C10 -54°; C8-C9-C10-C11 -81°; C9-C10-C11-F12 57°	7.0
5	H21-N1-C2-C3 64°; N1-C2-C3-C4 97°; N7-C8-C9-C10 -7°; C8-C9-C10-C11 -180°; C9-C10-C11-F12 -63°	10.4

CC(C)[C@@H](c1ccccc1)c1ccncc1

conformer	shape	energy above the lowest (kJ/mol)
1	C1-C2-C4-C5 54°; C2-C4-C5-C6 65°; C2-C4-C11-C12 144°	0.0
2	C1-C2-C4-C5 55°; C2-C4-C5-C6 -121°; C2-C4-C11-C12 -40°	0.2
3	C1-C2-C4-C5 -58°; C2-C4-C5-C6 83°; C2-C4-C11-C12 7°	5.1
4	C1-C2-C4-C5 -54°; C2-C4-C5-C6 86°; C2-C4-C11-C12 2°	5.3
5	C1-C2-C4-C5 161°; C2-C4-C5-C6 0°; C2-C4-C11-C12 90°	6.5

CN(C)[C@@]1(B(O)O)CCCCN1

conformer	shape	energy above the lowest (kJ/mol)
1	C1-N2-C4-B5 53°; N2-C4-B5-O6 39°; C4-B5-O6-H19 176°; C4-B5-O7-H20 2°; N2 on C4 axial; B5 on C4 equatorial; hydrogen bond O7-H···N12 2.15 Å	0.0
2	C1-N2-C4-B5 -165°; N2-C4-B5-O6 -149°; C4-B5-O6-H19 -179°; C4-B5-O7-H20 -9°; N2 on C4 equatorial; B5 on C4 axial; hydrogen bond O7-H···N2 2.13 Å	8.7
3	C1-N2-C4-B5 67°; N2-C4-B5-O6 108°; C4-B5-O6-H19 3°; C4-B5-O7-H20 2°; N2 on C4 axial; B5 on C4 equatorial	28.6
4	C1-N2-C4-B5 50°; N2-C4-B5-O6 -100°; C4-B5-O6-H19 176°; C4-B5-O7-H20 -176°; N2 on C4 equatorial; B5 on C4 axial	28.9

O=C(N[C@@H]1CCC[C@H]2CCC[C@@H]2C1)c1ccccn1

conformer	shape	energy above the lowest (kJ/mol)
1	O1-C2-N3-C4 4°; C2-N3-C4-C5 -149°; O1-C2-C14-C15 2°	0.0
2	O1-C2-N3-C4 -2°; C2-N3-C4-C5 63°; O1-C2-C14-C15 0°	5.5
3	O1-C2-N3-C4 -2°; C2-N3-C4-C5 63°; O1-C2-C14-C15 1°	8.1